Computed enthalpies of isomers (gas phase, 298.15 K):

**C5H7NO3 (±0.8 kJ/mol)**

| isomer | ΔH relative to the lowest isomer listed (kJ/mol) |
| --- | --- |
| N[C@@H]1C[C@@H](C=O)C(=O)O1 | 1 |
| N[C@@H]1C[C@H](C=O)C(=O)O1 | 0 |

**C15H20FN3O4 (±1.4 kJ/mol)**

| isomer | ΔH relative to the lowest isomer listed (kJ/mol) |
| --- | --- |
| CC[C@@H]1CC[C@@]23CN[C@H]2O[C@H](C[C@]2(F)COc4nnoc42)[C@@H]3O1 | 311 |
| CC[C@@H]1CC[C@@]23CN[C@H]2O[C@@H](C[C@]2(F)COc4nnoc42)[C@H]3O1 | 159 |
| CC[C@@H]1CC[C@@]23CN[C@@H]2O[C@H](C[C@@]2(F)COc4nnoc42)[C@H]3O1 | 2 |
| CC[C@@H]1CC[C@@]23CN[C@@H]2O[C@@H](C[C@@]2(F)COc4nnoc42)[C@@H]3O1 | 0 |

**C9H6N2O3 (±3 kJ/mol)**

| isomer | ΔH relative to the lowest isomer listed (kJ/mol) |
| --- | --- |
| O=Cc1c[nH]c2cc([N+](=O)[O-])ccc12 | 331 |
| O=Cc1cccc2cc([N+](=O)[O-])[nH]c12 | 330 |
| O=[N+]([O-])c1ccc2ccc(O)nc2c1 | 284 |
| O=Cc1nc2ccc(C(=O)O)cc2[nH]1 | 0 |

**C9H13NO (±2 kJ/mol)**

| isomer | ΔH relative to the lowest isomer listed (kJ/mol) |
| --- | --- |
| C#CC[C@@H](CC1CCC1)N=O | 446 |
| C#CC/C=C\OCC(=C)CN | 326 |
| C=C[C@@H](C#CC)O/C=C/CN | 322 |
| C=C[C@@H](C=O)N/C=C/C1CC1 | 233 |
| C=C(C)COC(=N)CC#CC | 213 |
| C#CC/C=N/C(=O)CC(C)C | 184 |
| NC(=O)/C=C/C=C/C1CCC1 | 93 |
| COc1cccc(N(C)C)c1 | 73 |
| NC(=O)[C@@H]1CCC=C1C1CC1 | 47 |
| CCc1ccc(OC)c(N)c1 | 8 |
| NC[C@@H](CO)c1ccccc1 | 2 |
| CCc1ncccc1CCO | 0 |

**C15H25NO3Si (±1.3 kJ/mol)**

| isomer | ΔH relative to the lowest isomer listed (kJ/mol) |
| --- | --- |
| C[Si](C)(C)[C@@]1(C(=O)O)C[C@H](C#C[C@H]2CCCCO2)CN1 | 10 |
| C[Si](C)(C)[C@@]1(C(=O)O)C[C@H](C#C[C@@H]2CCCCO2)CN1 | 8 |
| C[Si](C)(C)[C@@]1(C(=O)O)C[C@@H](C#C[C@@H]2CCCCO2)CN1 | 6 |
| C[Si](C)(C)[C@@]1(C(=O)O)C[C@@H](C#C[C@H]2CCCCO2)CN1 | 0 |

**C11H13NO2 (±3 kJ/mol)**

| isomer | ΔH relative to the lowest isomer listed (kJ/mol) |
| --- | --- |
| CN(C)c1cccc(C(=O)CC=O)c1 | 146 |
| O=C(NCC1CC1)c1cccc(O)c1 | 112 |
| C=Cc1cccc(C(=O)NCCO)c1 | 89 |
| CC(=O)CC(=O)c1cccc(CN)c1 | 80 |
| CC(=O)c1cccc(C(=O)CCN)c1 | 67 |
| CCc1cccc(C(=O)NCC=O)c1 | 46 |
| CCC(=O)c1cccc(NC(C)=O)c1 | 10 |
| CCCC(=O)c1cccc(C(N)=O)c1 | 0 |